# Geometry (calculated, isolated molecules, Å, at the energy minimum)

13
C3H7ClFN
C -0.9631 1.0154 0.5224
C 0.1118 0.6910 -0.4815
H -1.6203 0.1767 0.7228
H -0.3639 0.5038 -1.4452
F -0.3854 1.3915 1.7058
H 0.7543 1.5647 -0.5910
H 1.3046 -0.3623 0.9542
H 0.5342 -2.4812 0.4197
H -0.1586 -2.0029 -0.9671
H 1.7842 -0.6232 -0.7171
N 0.0619 -1.7072 -0.0252
Cl -1.9804 2.3582 -0.0456
C 0.9207 -0.5244 -0.0522
SMILES: NCC[C@@H](F)Cl